## Bond lengths and angles, calculated (isolated molecules, atoms numbered as in the SMILES, hydrogens last)

### C#C/C=C/C=C\C=C\Cc1ccccc1

bond: length (Å)
C1#C2: 1.209
C2-C3: 1.421
C3=C4: 1.349
C4-C5: 1.444
C5=C6: 1.352
C6-C7: 1.449
C7=C8: 1.341
C8-C9: 1.504
C9-C10: 1.503
C10:C11: 1.394
C11:C12: 1.391
C12:C13: 1.391
C13:C14: 1.391
C14:C15: 1.391
C15:C10: 1.394

angle: value (degrees)
C1-C2-C3: 178.8
C2-C3-C4: 123.4
C3-C4-C5: 122.3
C4-C5-C6: 125.8
C5-C6-C7: 126.1
C6-C7-C8: 122.4
C7-C8-C9: 125.6
C8-C9-C10: 114.1
C9-C10-C11: 120.6
C9-C10-C15: 120.6
C11-C10-C15: 118.7
C10-C11-C12: 120.8
C11-C12-C13: 120.1
C12-C13-C14: 119.6

### COc1noc(S)n1

bond: length (Å)
C1-O2: 1.432
O2-C3: 1.319
C3:N4: 1.309
N4:O5: 1.418
O5:C6: 1.335
C6-S7: 1.733
C6:N8: 1.294
N8:C3: 1.371

angle: value (degrees)
C1-O2-C3: 114.4
O2-C3-N4: 124.2
O2-C3-N8: 119.5
N4-C3-N8: 116.2
C3-N4-O5: 102.1
N4-O5-C6: 105.7
O5-C6-S7: 119.2
O5-C6-N8: 115.1
S7-C6-N8: 125.7
C6-N8-C3: 100.8